## Vibrations, computed (isolated molecules, harmonic)

### CC(C)C/C(O)=C\Cl, C6H11ClO

Frequencies (harmonic, cm-1): 33, 65, 163, 211, 227, 232, 254, 337, 365, 400, 410, 451, 477, 599, 759, 824, 842, 899, 933, 944, 978, 982, 1118, 1154, 1201, 1224, 1230, 1276, 1310, 1374, 1381, 1406, 1415, 1425, 1480, 1494, 1500, 1510, 1516, 1708, 3027, 3030, 3043, 3045, 3100, 3104, 3112, 3112, 3116, 3200, 3819
Zero-point energy: 101.2 kcal/mol
Entropy at 298.15 K (vibrations below 60 cm^-1 counted as 60): 404.4 J/(mol K)
Rotational constants (GHz): 2.231, 1.050, 0.837

### NC(=O)[C@H]1CCN(C=O)C1, C6H10N2O2

Frequencies (harmonic, cm-1): 27, 42, 132, 147, 171, 176, 258, 302, 331, 347, 521, 552, 588, 640, 726, 774, 826, 882, 897, 962, 986, 1015, 1028, 1081, 1101, 1130, 1189, 1218, 1251, 1271, 1282, 1301, 1342, 1353, 1364, 1414, 1442, 1460, 1503, 1525, 1535, 1628, 1742, 1767, 2980, 3047, 3052, 3053, 3072, 3105, 3110, 3132, 3609, 3753
Zero-point energy: 104.6 kcal/mol
Entropy at 298.15 K (vibrations below 60 cm^-1 counted as 60): 415.2 J/(mol K)
Rotational constants (GHz): 3.738, 0.674, 0.644

### CS[C@H]1CCC=C[C@H]1C1CCC1, C11H18S

Frequencies (harmonic, cm-1): 37, 64, 88, 111, 135, 167, 186, 192, 255, 296, 311, 350, 419, 447, 536, 592, 618, 683, 692, 748, 780, 790, 815, 875, 907, 914, 938, 946, 959, 969, 975, 985, 992, 1009, 1030, 1051, 1092, 1113, 1118, 1181, 1192, 1193, 1202, 1228, 1256, 1259, 1262, 1269, 1272, 1291, 1303, 1323, 1340, 1355, 1374, 1385, 1399, 1432, 1473, 1476, 1482, 1489, 1490, 1501, 1516, 1700, 2966, 3022, 3026, 3035, 3040, 3043, 3046, 3063, 3066, 3067, 3084, 3111, 3115, 3124, 3130, 3142, 3147, 3170
Zero-point energy: 167.6 kcal/mol
Entropy at 298.15 K (vibrations below 60 cm^-1 counted as 60): 463.9 J/(mol K)
Rotational constants (GHz): 1.199, 0.621, 0.467

### CO[P@](=O)(O)OCC(C)C, C5H13O4P

Frequencies (harmonic, cm-1): 19, 35, 75, 106, 121, 127, 204, 218, 237, 249, 254, 288, 376, 394, 412, 426, 451, 516, 558, 802, 846, 907, 929, 937, 950, 982, 991, 1055, 1087, 1118, 1166, 1193, 1199, 1215, 1220, 1292, 1320, 1338, 1384, 1410, 1420, 1434, 1485, 1495, 1499, 1510, 1512, 1518, 1520, 1522, 3032, 3033, 3037, 3044, 3056, 3096, 3104, 3110, 3119, 3131, 3140, 3172, 3858
Zero-point energy: 120.4 kcal/mol
Entropy at 298.15 K (vibrations below 60 cm^-1 counted as 60): 470.3 J/(mol K)
Rotational constants (GHz): 2.296, 0.593, 0.538

### CSC/N=C\CC=O, C5H9NOS

Frequencies (harmonic, cm-1): 64, 100, 115, 121, 163, 189, 216, 277, 346, 459, 582, 660, 728, 770, 775, 879, 905, 936, 974, 987, 1015, 1031, 1096, 1217, 1234, 1308, 1315, 1362, 1410, 1419, 1465, 1473, 1486, 1492, 1707, 1772, 2957, 3037, 3039, 3049, 3111, 3114, 3135, 3145, 3151
Zero-point energy: 85.5 kcal/mol
Entropy at 298.15 K (vibrations below 60 cm^-1 counted as 60): 402.9 J/(mol K)
Rotational constants (GHz): 2.214, 1.510, 1.172